Calculated conformers of C1CCN[C@H]2CCCCC[C@H]2CC1 (isolated molecules, atoms numbered as in the SMILES, hydrogens last, ±0.1 kcal/mol):

| conformer | shape | relative energy (kcal/mol) |
| --- | --- | --- |
| 1 | differs in other angles | 0.00 |
| 2 | differs in other angles | 0.69 |
| 3 | differs in other angles | 3.33 |
| 4 | differs in other angles | 3.41 |
| 5 | differs in other angles | 4.71 |